Conformers, calculated (gas phase, atoms numbered as in the SMILES, hydrogens last, machine-learned potential, ±0.1 kcal/mol)

**CS(=O)(=O)[C@@H]1C[N@@]1Cl**

conformer	shape	ΔE (kcal/mol)
1	C1-S2-C5-C6 130°	0.00
2	C1-S2-C5-C6 -95°	3.27

**CS(=O)(=O)[C@@H]1C[N@]1F**

conformer	shape	ΔE (kcal/mol)
1	C1-S2-C5-C6 130°	0.00
2	C1-S2-C5-C6 -106°	3.71

**CS(=O)(=O)[C@@H]1CN1c1ccc([N+](=O)[O-])cc1**

conformer	shape	ΔE (kcal/mol)
1	C1-S2-C5-C6 31°; C6-N7-C8-C9 132°; C10-C11-N12-O13 1°	0.00
2	C1-S2-C5-C6 150°; C6-N7-C8-C9 -155°; C10-C11-N12-O13 -179°	1.83
3	C1-S2-C5-C6 -89°; C6-N7-C8-C9 47°; C10-C11-N12-O13 -180°	2.04
4	C1-S2-C5-C6 128°; C6-N7-C8-C9 33°; C10-C11-N12-O13 180°	2.61
5	C1-S2-C5-C6 26°; C6-N7-C8-C9 44°; C10-C11-N12-O13 -1°	3.62

**CS(=O)(=O)[N@@]1C[C@@H]1C(F)F**

conformer	shape	ΔE (kcal/mol)
1	C1-S2-N5-C6 -162°; C6-C7-C8-F9 92°	0.00
2	C1-S2-N5-C6 103°; C6-C7-C8-F9 -18°	0.39
3	C1-S2-N5-C6 -47°; C6-C7-C8-F9 -158°	5.92

**CS(=O)(=O)[N@@]1C[C@H]1C(F)F**

conformer	shape	ΔE (kcal/mol)
1	C1-S2-N5-C6 -161°; C6-C7-C8-F9 146°	0.00
2	C1-S2-N5-C6 110°; C6-C7-C8-F9 -79°	0.81
3	C1-S2-N5-C6 128°; C6-C7-C8-F9 16°	1.71
4	C1-S2-N5-C6 122°; C6-C7-C8-F9 155°	4.89
5	C1-S2-N5-C6 4°; C6-C7-C8-F9 14°	5.59

**CS(=O)(=O)[N@@]1C[C@@H]1C1CC1**

conformer	shape	ΔE (kcal/mol)
1	C1-S2-N5-C6 99°; C6-C7-C8-C9 -50°	0.00
2	C1-S2-N5-C6 -163°; C6-C7-C8-C9 -47°	0.65
3	C1-S2-N5-C6 -167°; C6-C7-C8-C9 -174°	1.20